Electron affinities of radicals (computed, isolated molecules, 298.15 K, machine-learned potential, ±0.5 kcal/mol)

| radical | anion | electron affinity (kcal/mol) |
| --- | --- | --- |
| C#Cc1coc(S([CH2])(=O)=O)n1 | C#Cc1coc(S([CH2-])(=O)=O)n1 | 65.7 |
| [C]#Cc1coc(S(C)(=O)=O)n1 | [C-]#Cc1coc(S(C)(=O)=O)n1 | 85.5 |